**Deprotonation enthalpies, computed (gas phase, 298.15 K, from a machine-learned potential, ±0.02 eV)**

NC(=O)c1nc(F)cs1:

{"ion_formed": "[NH-]C(=O)c1nc(F)cs1", "atom": "N", "deprotonation_enthalpy_ev": 15.184}

NC(=O)c1nc([N+](=O)[O-])cs1:

{"ion_formed": "[NH-]C(=O)c1nc([N+](=O)[O-])cs1", "atom": "N", "deprotonation_enthalpy_ev": 14.887}

NC(=O)c1nccs1:

{"ion_formed": "[NH-]C(=O)c1nccs1", "atom": "N", "deprotonation_enthalpy_ev": 15.392}

NCc1csc(C(=O)O)n1:

{"ion_formed": "NCc1csc(C(=O)[O-])n1", "atom": "O", "deprotonation_enthalpy_ev": 14.456}
{"ion_formed": "[NH-]Cc1csc(C(=O)O)n1", "atom": "N", "deprotonation_enthalpy_ev": 16.542}

NCc1csc(CO)n1:

{"ion_formed": "NCc1csc(C[O-])n1", "atom": "O", "deprotonation_enthalpy_ev": 15.627}
{"ion_formed": "[NH-]Cc1csc(CO)n1", "atom": "N", "deprotonation_enthalpy_ev": 16.869}

NCc1csc(Cc2ccccc2)n1:

{"ion_formed": "[NH-]Cc1csc(Cc2ccccc2)n1", "atom": "N", "deprotonation_enthalpy_ev": 17.011}

NCc1csc(Cl)n1:

{"ion_formed": "[NH-]Cc1csc(Cl)n1", "atom": "N", "deprotonation_enthalpy_ev": 16.863}

NCc1csc(N)n1:

{"ion_formed": "[NH-]c1nc(CN)cs1", "atom": "N", "deprotonation_enthalpy_ev": 15.221}
{"ion_formed": "[NH-]Cc1csc(N)n1", "atom": "N", "deprotonation_enthalpy_ev": 17.115}

NCc1csc(O)n1:

{"ion_formed": "NCc1csc([O-])n1", "atom": "O", "deprotonation_enthalpy_ev": 14.297}
{"ion_formed": "[NH-]Cc1csc(O)n1", "atom": "N", "deprotonation_enthalpy_ev": 17.002}

NCc1csc([N+](=O)[O-])n1:

{"ion_formed": "[NH-]Cc1csc([N+](=O)[O-])n1", "atom": "N", "deprotonation_enthalpy_ev": 16.364}

NCc1nc(-c2ccccc2)cs1:

{"ion_formed": "[NH-]Cc1nc(-c2ccccc2)cs1", "atom": "N", "deprotonation_enthalpy_ev": 16.437}

NCc1nc(C(=O)O)cs1:

{"ion_formed": "NCc1nc(C(=O)[O-])cs1", "atom": "O", "deprotonation_enthalpy_ev": 14.782}
{"ion_formed": "[NH-]Cc1nc(C(=O)O)cs1", "atom": "N", "deprotonation_enthalpy_ev": 16.073}